Computed positions (Å), displacements from the relaxed shape (Å), forces (eV/Å, ±0.009) and work on the way back, half of force times distance (eV), distorted molecules. Atoms in the order of the SMILES, hydrogens last

CC(=O)NCC(=O)CO

atom x y z dx dy dz Fx Fy Fz work
C1 1.755 2.279 1.681 0.000 0.000 0.000 -0.071 0.185 0.079 0.000
C2 0.437 1.724 1.203 0.000 0.000 0.000 1.337 -1.213 -0.673 0.000
O3 -0.632 2.243 1.474 0.000 0.000 0.000 0.426 -0.809 -0.536 0.000
N4 0.610 0.548 0.419 0.105 -0.054 -0.025 -10.743 5.718 2.810 0.754
C5 -0.691 -0.015 -0.048 0.000 0.000 0.000 1.762 -0.324 -0.082 0.000
C6 -0.348 -1.239 -0.851 0.000 0.000 0.000 -0.216 -0.162 -0.125 0.000
O7 0.794 -1.629 -0.982 0.000 0.000 0.000 -0.097 -0.019 -0.023 0.000
C8 -1.483 -1.987 -1.506 0.000 0.000 0.000 0.046 -0.040 -0.012 0.000
O9 -1.029 -3.127 -2.172 0.000 0.000 0.000 -0.060 -0.010 -0.020 0.000
H10 2.608 1.694 1.349 0.000 0.000 0.000 -0.026 -0.010 -0.011 0.000
H11 1.851 3.299 1.318 0.000 0.000 0.000 0.027 0.019 0.016 0.000
H12 1.740 2.313 2.767 0.000 0.000 0.000 0.022 0.019 0.045 0.000
H13 1.379 0.152 0.232 0.000 0.000 0.000 7.079 -3.613 -1.683 0.000
H14 -1.355 -0.305 0.772 0.000 0.000 0.000 0.227 0.114 0.123 0.000
H15 -1.267 0.676 -0.670 0.000 0.000 0.000 0.257 0.144 0.089 0.000
H16 -1.983 -1.301 -2.198 0.000 0.000 0.000 -0.006 -0.002 -0.009 0.000
H17 -2.213 -2.254 -0.736 0.000 0.000 0.000 -0.002 -0.007 0.000 0.000
H18 -0.068 -3.125 -2.079 0.000 0.000 0.000 0.040 0.008 0.011 0.000

Sum of the work: 0.754 eV. Energy above the relaxed shape: 0.695 eV

C=C(C)C[C@](O)(C#N)SC

atom x y z dx dy dz Fx Fy Fz work
C1 0.363 -2.824 -0.537 0.000 0.000 0.000 -0.007 -0.001 -0.010 0.000
C2 0.529 -1.538 -0.852 0.000 0.000 0.000 -0.002 -0.009 0.005 0.000
C3 0.307 -1.014 -2.238 0.000 0.000 0.000 0.001 -0.017 -0.001 0.000
C4 0.959 -0.558 0.205 0.000 0.000 0.000 -0.015 0.002 0.025 0.000
C5 -0.083 0.546 0.481 0.000 0.000 0.000 -0.001 0.000 -0.021 0.000
O6 -1.407 0.076 0.438 0.000 0.000 0.000 0.004 -0.029 0.024 0.000
C7 -0.007 1.618 -0.526 0.000 0.000 0.000 0.009 -0.044 0.032 0.000
N8 0.078 2.483 -1.288 0.000 0.000 0.000 0.007 0.030 -0.030 0.000
S9 0.356 1.256 2.103 0.000 0.000 0.000 -0.089 0.152 -0.062 0.000
C10 -0.836 2.603 2.176 0.000 0.000 0.000 0.842 2.296 -2.500 0.000
H11 0.530 -3.185 0.469 0.000 0.000 0.000 0.002 -0.003 0.004 0.000
H12 0.070 -3.549 -1.284 0.000 0.000 0.000 0.005 0.003 0.004 0.000
H13 -0.542 -0.332 -2.266 0.000 0.000 0.000 -0.007 0.008 0.000 0.000
H14 0.114 -1.830 -2.931 0.000 0.000 0.000 0.001 0.001 -0.001 0.000
H15 1.176 -0.455 -2.586 0.000 0.000 0.000 0.005 0.005 -0.004 0.000
H16 1.126 -1.089 1.146 0.000 0.000 0.000 0.001 0.005 -0.015 0.000
H17 1.896 -0.072 -0.071 0.000 0.000 0.000 0.007 0.005 -0.001 0.000
H18 -1.435 -0.750 0.933 0.000 0.000 0.000 -0.002 0.028 -0.021 0.000
H19 -1.845 2.216 2.061 0.000 0.000 0.000 0.028 0.112 -0.159 0.000
H20 -0.579 3.495 1.259 0.043 0.149 -0.153 -0.846 -2.682 2.808 0.433
H21 -0.727 3.052 3.159 0.000 0.000 0.000 0.057 0.138 -0.080 0.000

Sum of the work: 0.433 eV. Energy above the relaxed shape: 0.531 eV

C[S@](=O)/N=C/C=C\Oc1ccccc1

atom x y z dx dy dz Fx Fy Fz work
C1 2.146 -4.292 2.557 0.072 -0.026 -0.137 -0.882 3.294 4.731 0.399
S2 2.463 -2.455 2.691 -0.028 0.068 -0.032 15.687 -8.746 -7.733 0.393
O3 1.451 -1.960 3.298 0.071 -0.117 -0.114 -15.038 7.416 9.241 1.494
N4 2.335 -2.350 1.078 -0.031 0.006 0.044 6.016 -5.214 0.583 0.096
C5 1.609 -1.533 0.640 0.108 -0.045 -0.010 -8.413 6.742 -0.109 0.605
C6 1.269 -1.278 -0.718 -0.058 -0.075 0.040 -0.462 3.242 -2.920 0.167
C7 0.420 -0.176 -1.182 0.014 0.170 0.035 4.186 -6.698 0.246 0.536
O8 -0.420 0.250 -0.327 0.062 -0.003 0.061 -4.465 4.401 0.363 0.134
C9 -1.193 1.458 -0.875 -0.108 0.046 -0.046 4.069 -2.281 1.052 0.296
C10 -0.477 2.313 -1.652 -0.054 -0.018 -0.018 4.663 -4.424 0.300 0.089
C11 -1.089 3.414 -1.931 0.001 -0.079 0.084 2.641 8.045 -6.158 0.575
C12 -2.246 3.856 -1.556 0.143 0.122 0.033 -2.435 -8.354 6.576 0.575
C13 -3.020 2.844 -0.694 0.009 0.035 0.075 0.303 4.853 -2.545 0.009
C14 -2.427 1.725 -0.380 -0.045 0.084 0.008 1.132 -4.288 1.731 0.199
H15 2.818 -4.846 2.052 0.030 -0.054 -0.015 1.916 -1.614 -1.942 -0.087
H16 1.134 -4.215 2.275 0.070 0.142 -0.027 -1.119 -0.723 -0.658 0.082
H17 2.210 -4.459 3.672 0.087 0.161 -0.049 -0.273 -0.649 -1.116 0.037
H18 0.886 -0.993 1.475 0.001 -0.038 0.100 1.430 -0.557 -2.116 0.095
H19 1.913 -1.743 -1.472 -0.048 -0.031 -0.003 -0.344 0.156 0.156 -0.006
H20 0.268 -0.109 -2.252 -0.021 0.015 0.018 -0.031 0.528 0.026 -0.005
H21 0.611 2.134 -2.028 0.013 -0.025 -0.091 -2.263 0.129 0.893 0.057
H22 -0.608 4.239 -2.704 -0.028 0.026 -0.064 -0.501 -2.352 1.829 0.082
H23 -2.841 4.491 -1.896 0.056 -0.149 -0.010 -3.943 6.206 -2.982 0.558
H24 -4.021 3.052 -0.427 0.017 0.061 0.003 -0.783 0.290 0.370 -0.003
H25 -2.703 0.866 0.230 0.156 -0.042 -0.014 -1.093 0.598 0.181 0.099

Sum of the work: 6.476 eV. Energy above the relaxed shape: 6.334 eV

CC(=O)O/C=C/C(=O)COC(C)=O

atom x y z dx dy dz Fx Fy Fz work
C1 -2.428 3.284 -3.111 0.109 -0.050 0.048 -7.009 3.760 2.898 0.406
C2 -2.620 2.528 -1.885 -0.135 0.101 0.090 4.404 -2.415 -5.039 0.646
O3 -3.550 2.047 -1.438 -0.151 -0.046 -0.157 -2.300 -0.793 2.841 0.031
O4 -1.160 1.820 -1.849 0.031 -0.181 -0.077 -3.740 5.095 -3.667 0.378
C5 -1.015 1.094 -0.875 -0.040 -0.048 -0.139 6.290 -3.196 3.411 0.286
C6 0.335 0.724 -0.616 0.074 0.002 -0.148 -7.958 -3.813 4.867 0.658
C7 0.380 -0.322 0.527 -0.103 -0.109 -0.125 -0.530 -0.236 4.357 0.232
O8 -0.549 -0.798 1.465 -0.145 -0.134 0.123 4.430 2.930 -6.085 0.892
C9 1.941 -0.601 0.944 0.002 -0.033 0.045 -3.698 5.980 1.304 0.073
O10 1.984 -1.234 2.098 -0.091 0.231 0.116 1.653 -6.096 2.017 0.662
C11 1.944 -2.855 1.835 0.243 -0.120 0.139 -7.173 5.214 -10.125 1.888
C12 1.612 -3.555 2.961 -0.057 0.017 0.026 3.923 -0.218 4.858 0.051
O13 1.372 -3.165 0.603 -0.062 -0.061 0.018 4.677 1.529 6.473 0.133
H14 -2.229 3.081 -4.034 0.002 0.296 0.013 2.031 -3.849 -4.941 0.600
H15 -1.778 4.042 -2.953 0.062 -0.116 0.069 1.660 2.944 0.860 0.090
H16 -3.557 3.693 -3.467 -0.009 -0.015 -0.187 2.663 -0.215 1.686 0.168
H17 -1.835 0.858 -0.274 0.010 0.021 -0.101 -1.094 -0.782 1.068 0.068
H18 1.095 1.063 -1.159 -0.007 0.005 -0.100 3.105 0.976 -1.956 -0.089
H19 2.394 -1.014 0.181 0.028 -0.030 0.195 2.337 -2.496 -3.889 0.309
H20 2.477 0.467 1.091 -0.010 0.134 -0.081 -1.384 -2.002 -0.289 0.116
H21 2.638 -3.306 3.538 0.096 0.072 -0.014 -2.304 -1.048 0.034 0.149
H22 1.593 -4.557 2.728 -0.020 0.062 0.065 0.185 -2.331 -0.445 0.089
H23 0.748 -3.369 3.577 -0.036 -0.074 0.070 -0.169 1.060 -0.238 0.045

Sum of the work: 7.879 eV. Energy above the relaxed shape: 8.975 eV

CC(=O)NCC(=O)O/N=C/CC(=O)O

atom x y z dx dy dz Fx Fy Fz work
C1 -1.069 -4.064 -2.695 0.000 0.000 0.000 -0.019 -0.012 -0.002 0.000
C2 -0.567 -3.107 -1.645 0.000 0.000 0.000 0.023 0.009 0.024 0.000
O3 -0.072 -3.483 -0.595 0.000 0.000 0.000 -0.025 0.002 -0.045 0.000
N4 -0.707 -1.789 -1.933 0.000 0.000 0.000 -0.005 0.057 0.000 0.000
C5 -0.270 -0.793 -0.995 0.000 0.000 0.000 0.162 -0.139 0.406 0.000
C6 -0.511 0.561 -1.608 0.000 0.000 0.000 3.996 -1.901 8.877 0.000
O7 -0.959 0.724 -2.602 0.040 -0.014 0.086 -4.520 1.600 -10.019 0.532
O8 -0.155 1.656 -0.883 0.000 0.000 0.000 0.374 0.414 0.789 0.000
N9 0.424 1.326 0.367 0.000 0.000 0.000 -0.035 0.117 -0.082 0.000
C10 0.718 2.397 0.987 0.000 0.000 0.000 0.001 -0.014 0.029 0.000
C11 1.367 2.272 2.322 0.000 0.000 0.000 0.029 0.020 -0.015 0.000
C12 0.644 3.084 3.364 0.000 0.000 0.000 -0.013 0.030 -0.021 0.000
O13 -0.287 3.814 3.154 0.000 0.000 0.000 0.018 -0.019 0.017 0.000
O14 1.187 2.904 4.580 0.000 0.000 0.000 0.017 -0.022 0.002 0.000
H15 -1.345 -3.570 -3.623 0.000 0.000 0.000 -0.003 -0.001 0.001 0.000
H16 -1.936 -4.588 -2.298 0.000 0.000 0.000 0.006 0.000 -0.003 0.000
H17 -0.295 -4.801 -2.890 0.000 0.000 0.000 0.006 -0.007 -0.002 0.000
H18 -1.107 -1.471 -2.798 0.000 0.000 0.000 0.005 -0.055 0.006 0.000
H19 -0.803 -0.866 -0.047 0.000 0.000 0.000 0.018 -0.038 -0.007 0.000
H20 0.785 -0.909 -0.751 0.000 0.000 0.000 -0.001 -0.035 0.009 0.000
H21 0.504 3.374 0.566 0.000 0.000 0.000 0.010 -0.016 0.010 0.000
H22 2.397 2.635 2.279 0.000 0.000 0.000 -0.024 -0.007 0.012 0.000
H23 1.407 1.230 2.632 0.000 0.000 0.000 -0.001 -0.003 0.000 0.000
H24 0.684 3.453 5.194 0.000 0.000 0.000 -0.020 0.019 0.014 0.000

Sum of the work: 0.532 eV. Energy above the relaxed shape: 0.475 eV